A distorted molecule, calculated positions (nm) and forces (kJ/mol/nm, ±9). Atoms in the order of the SMILES, hydrogens last

**O=C(O)C/C=C/C=C\c1ccc([N+](=O)[O-])cc1**

Energy above the relaxed shape: 641.1 kJ/mol

{"atoms": ["O", "C", "O", "C", "C", "C", "C", "C", "C", "C", "C", "C", "N", "O", "O", "C", "C", "H", "H", "H", "H", "H", "H", "H", "H", "H", "H", "H"],
 "positions": [[0.0017, 0.0824, -0.5223], [0.0794, 0.1033, -0.4513], [0.2096, 0.0799, -0.5047], [0.1089, 0.1533, -0.3074], [-0.0274, 0.1624, -0.2326], [-0.0302, 0.1302, -0.1148], [-0.1628, 0.132, -0.0586], [-0.1928, 0.0697, 0.067], [-0.1219, -0.0161, 0.1617], [-0.0415, -0.1136, 0.1033], [0.0335, -0.2076, 0.1816], [0.0343, -0.179, 0.3238], [0.1118, -0.2499, 0.4076], [0.1926, -0.3381, 0.3478], [0.1079, -0.2424, 0.5345], [-0.0415, -0.0634, 0.3724], [-0.122, 0.0118, 0.2817], [0.206, 0.0262, -0.6121], [0.1614, 0.2536, -0.3147], [0.1788, 0.0914, -0.2634], [-0.1021, 0.211, -0.2969], [0.0475, 0.0487, -0.0591], [-0.231, 0.1905, -0.1085], [-0.3072, 0.1003, 0.1036], [-0.044, -0.1444, -0.0046], [0.0916, -0.2887, 0.1405], [-0.0546, -0.0595, 0.4798], [-0.1722, 0.0837, 0.3404]],
 "forces": [[-13387.0, -2115.0, -7609.0], [13855.0, 1838.0, 6562.0], [1517.0, -2026.0, -3204.0], [-2983.0, 2105.0, -1659.0], [4167.0, 2941.0, -9313.0], [-565.0, -5605.0, 8530.0], [1416.0, -2893.0, 5768.0], [-4348.0, 3121.0, -2276.0], [312.0, -183.0, -10875.0], [1612.0, -4025.0, -108.0], [-977.0, 2501.0, 1064.0], [-2960.0, 3973.0, -2721.0], [4363.0, -5191.0, 2618.0], [-2246.0, 2617.0, 1886.0], [-281.0, 430.0, -2848.0], [484.0, -3003.0, -1027.0], [1849.0, -5.0, 11382.0], [-397.0, 2534.0, 4837.0], [-839.0, -943.0, -164.0], [1127.0, -1511.0, 907.0], [-107.0, -269.0, 856.0], [-1627.0, 2911.0, -1580.0], [-1718.0, 1056.0, -662.0], [2883.0, -937.0, -821.0], [-311.0, 951.0, 1032.0], [-118.0, 87.0, -5.0], [324.0, 533.0, -44.0], [-1043.0, 1108.0, -527.0]]}